# Geometry (computed, gas phase, Å, at the energy minimum)

19
C6H10O3
H 0.4793 0.9088 -2.2463
C 0.0882 0.2454 -1.4759
C 1.0549 0.2204 -0.3041
H 2.7145 -0.6819 1.6968
O -2.4971 0.2443 0.8752
C 1.6734 -0.9266 1.9036
H 1.6013 -1.8840 2.4092
H 2.0858 0.1671 -0.6645
H 1.2794 -0.1433 2.5527
C 0.8677 -0.9509 0.6337
H -0.0041 -0.7512 -1.9098
H -2.2132 -1.1914 -0.5138
H -1.8984 0.7951 -2.0306
C -1.3024 0.7621 -1.1079
H 0.9881 1.1483 0.2673
C -2.0573 -0.1590 -0.1774
O 0.1083 -1.8612 0.3752
H -1.7518 2.0135 0.2608
O -1.2165 2.0444 -0.5443

Structure: CC(=O)CC[C@H](O)C=O

18
C6H10O2
C 0.3064 -0.7772 -1.2320
H -1.1638 -0.1624 -2.6579
C -0.5216 -0.7410 0.0332
C -0.4543 -0.9780 -2.5176
H -0.3650 -0.6072 2.1588
O 1.5135 -0.6603 -1.2181
H -1.0178 -1.7127 0.1122
H 0.2349 -1.0170 -3.3550
C 0.8415 0.9613 1.3425
H 1.5335 1.0783 2.1825
H 0.2034 3.0711 1.5063
C 0.2790 -0.4508 1.2937
O -1.3792 1.8453 1.6077
C -0.1913 2.0388 1.4945
H 1.4347 1.1836 0.4519
H -1.0330 -1.9004 -2.4684
H 1.1056 -1.1568 1.3609
H -1.3265 -0.0146 -0.0951

Structure: CC(=O)CCCC=O

22
C7H11NO3
H 3.3037 2.6423 -1.4686
C -1.4217 0.8986 -1.1522
N -1.0926 -0.8951 0.3981
C -0.7738 -1.4072 1.6143
O -2.3739 0.2900 -1.5835
H -1.8789 -1.2470 -0.1240
O 1.2073 2.3999 -1.7182
H -0.5970 1.0843 0.7974
H 0.9618 -0.2691 -1.4401
H -1.1198 1.8666 -1.5723
H 2.7806 1.1286 -2.3700
C 1.5755 1.5911 -0.5900
H -0.8064 -3.3669 2.4267
C -1.5168 -2.6556 2.0152
C 2.5432 1.8925 -1.6406
H -2.2252 -2.3977 2.8004
C -0.5570 0.3680 -0.0315
H 1.4286 -0.3401 0.2671
H 1.6473 2.1539 0.3353
O 0.0611 -0.8817 2.3336
H -2.0547 -3.1101 1.1865
C 0.9086 0.2546 -0.4838

Structure: CC(=O)N[C@H](C=O)C[C@H]1CO1

20
C5H11NO2Si
H 0.5250 -3.0799 -2.0790
C -2.4443 0.6188 -0.0927
C 1.0909 0.8962 0.6606
H -3.1439 0.5147 -0.9381
H -0.7227 0.6993 1.6173
O 1.6635 0.9008 -0.4187
Si 0.7745 -1.7224 -1.5421
H -0.6771 1.0193 -1.1982
C 1.7897 1.2441 1.9470
H 2.5395 0.4813 2.1473
H -1.2890 -1.8046 -0.2182
C -0.9153 -1.1081 -0.9744
H 2.3051 2.1918 1.8164
H 1.3181 -0.8879 -2.6240
H 1.7142 -1.8511 -0.4169
H -1.5877 -1.1929 -1.8343
N -0.2130 0.5371 0.7640
H 1.1114 1.3086 2.7943
C -1.0022 0.3204 -0.4204
O -2.8365 0.9145 1.0101

Structure: CC(=O)N[C@H](C=O)C[SiH3]

21
C6H10N2O3
N 0.4319 0.8165 0.6123
H -2.0797 0.6297 -1.6764
O -2.3209 0.8588 1.2970
C 2.3598 0.1138 1.9021
N 0.0817 -1.5289 -1.6059
H -3.2428 -0.5925 0.2401
H 3.3065 0.6482 1.8833
O -2.1264 -1.9947 -1.4471
H 0.3715 1.1674 -1.4153
H 0.8743 -0.9380 -1.3798
C -2.4369 0.1474 0.3252
H 0.0005 1.0155 1.4974
O 2.2325 0.0008 -0.4802
H 1.7622 0.4629 2.7406
H 0.2511 -2.4769 -1.8926
C -0.3223 1.1535 -0.5781
H 2.5781 -0.9440 2.0288
C 1.6805 0.3063 0.5736
H -0.7201 2.1592 -0.4525
C -1.4868 0.2123 -0.8538
C -1.1948 -1.2174 -1.3187

Structure: CC(=O)NC[C@H](C=O)C(N)=O

17
C5H8FNO2
H 1.6746 1.9097 2.4430
O 1.7421 1.8667 0.4271
H 0.7080 -2.7726 -1.6334
C 1.2357 1.5850 1.4856
H -1.8779 0.3922 0.6194
C -0.4821 -1.2132 -0.8219
F -0.7200 1.2969 2.7107
C -0.0424 0.7830 1.6161
O -1.1778 -1.8435 -0.0442
H -0.5188 -2.1413 -2.7241
H -1.0829 1.8915 0.0954
H 0.4029 0.5907 -1.2346
H 0.9623 -1.2121 -2.4495
C 0.2271 -1.8632 -1.9820
C -0.9234 0.8542 0.3820
N -0.3295 0.1368 -0.7195
H 0.2019 -0.2607 1.8302

Structure: CC(=O)NC[C@H](F)C=O